Enthalpies of isomers, calculated (gas phase, 298.15 K, machine-learned potential, ±0.016 eV)

**C9H15F**

isomer	enthalpy above the lowest of these (eV)
FC[C@H]1CC[C@@H]1C1CCC1	1.204
C=CC[C@H]1CC[C@@H](CF)C1	0.253
F[C@H]1CCC[C@H](C2CC2)C1	0.121
C=C[C@@H]1CC[C@@H](CF)CC1	0.000

**C11H27N2O2PSSi**

isomer	enthalpy above the lowest of these (eV)
COC[P@](C)[C@@H]1SCC[C@@]1(NN)OC[Si](C)(C)C	0.119
COC[P@](C)[C@@H]1SCC[C@]1(NN)OC[Si](C)(C)C	0.102
COC[P@](C)[C@H]1SCC[C@]1(NN)OC[Si](C)(C)C	0.095
COC[P@](C)[C@H]1SCC[C@@]1(NN)OC[Si](C)(C)C	0.000